## Computed conformers (isolated molecules, atoms numbered as in the SMILES, hydrogens last, ±0.1 kcal/mol)

### O=C[C@@H](/C=C/c1ccncc1)[N+](=O)[O-]

conformer: shape, ΔE (kcal/mol)
1: O1-C2-C3-C4 100°; C2-C3-C4-C5 -114°; C4-C5-C6-C7 176°; C2-C3-N12-O13 119°, 0.00
2: O1-C2-C3-C4 24°; C2-C3-C4-C5 -134°; C4-C5-C6-C7 165°; C2-C3-N12-O13 -46°, 0.41
3: O1-C2-C3-C4 67°; C2-C3-C4-C5 123°; C4-C5-C6-C7 16°; C2-C3-N12-O13 138°, 0.68
4: O1-C2-C3-C4 89°; C2-C3-C4-C5 109°; C4-C5-C6-C7 -14°; C2-C3-N12-O13 137°, 0.71

### O=C[C@@H](/C=C\c1ccncc1)[N+](=O)[O-]

1: O1-C2-C3-C4 96°; C2-C3-C4-C5 -109°; C4-C5-C6-C7 42°; C2-C3-N12-O13 -61°, 0.00
2: O1-C2-C3-C4 28°; C2-C3-C4-C5 -131°; C4-C5-C6-C7 137°; C2-C3-N12-O13 -45°, 0.67
3: O1-C2-C3-C4 -122°; C2-C3-C4-C5 -130°; C4-C5-C6-C7 -45°; C2-C3-N12-O13 -81°, 1.55
4: O1-C2-C3-C4 72°; C2-C3-C4-C5 18°; C4-C5-C6-C7 58°; C2-C3-N12-O13 133°, 3.49